Bonds broken and formed (computed, gas phase, 298.15 K, bond dissociation enthalpies in kJ/mol, machine-learned potential, ±2 kJ/mol):

CC(=O)c1cc(C(=O)O)no1 + F → CF + O=Cc1cc(C(=O)O)no1
Broken: C-C in CC(=O)c1cc(C(=O)O)no1 372.5, F-H in F 570.3
Formed: C-F in CF 461.5, C-H in O=Cc1cc(C(=O)O)no1 387.0
ΔH = 942.8 - 848.5 = 94.3 kJ/mol

CC(=O)c1cc(C(C)C)on1 + BrBr → CBr + CC(=O)c1cc(C(C)Br)on1
Broken: C-C in CC(=O)c1cc(C(C)C)on1 319.7, Br-Br in BrBr 192.5
Formed: C-Br in CBr 293.5, C-Br in CC(=O)c1cc(C(C)Br)on1 232.8
ΔH = 512.2 - 526.3 = -14.1 kJ/mol

CC(=O)c1cc(C2CC2)on1 + N → Nc1cc(C2CC2)on1 + CC=O
Broken: C-C in CC(=O)c1cc(C2CC2)on1 422.2, N-H in N 448.6
Formed: C-N in Nc1cc(C2CC2)on1 454.0, C-H in CC=O 372.9
ΔH = 870.8 - 826.9 = 43.9 kJ/mol

CC(=O)c1cc(CN)no1 + F → NCc1cc(F)on1 + CC=O
Broken: C-C in CC(=O)c1cc(CN)no1 430.6, F-H in F 570.3
Formed: C-F in NCc1cc(F)on1 540.5, C-H in CC=O 372.9
ΔH = 1000.9 - 913.4 = 87.5 kJ/mol